Computed enthalpies of isomers (gas phase, 298.15 K, machine-learned potential, ±0.2 kcal/mol):

**C7H11NO4**

isomer: relative enthalpy (kcal/mol)
- CC(C)/C=N/OC(=O)CC(=O)O: 0.0
- CC(C)/C=N\OC(=O)CC(=O)O: 0.7

**C8H14N2O5S**

- NS(=O)(=O)[C@@]12CCNC[C@@]1(C(=O)O)OCC2: 7.6
- NS(=O)(=O)[C@@]12CCNC[C@]1(C(=O)O)OCC2: 0.0